# Dissociation curves (computed, isolated molecules, molecules kept rigid in the shapes that they have in contact, zero with the same shapes far apart, machine-learned potential, ±0.1 kcal/mol)

## C#CC(C)=S and c1ccoc1, S···O

{"distance_angstrom": 3.33, "interaction_energy_kcal_per_mol": -1.7}
{"distance_angstrom": 3.53, "interaction_energy_kcal_per_mol": -3.1}
{"distance_angstrom": 3.73, "interaction_energy_kcal_per_mol": -3.4}
{"distance_angstrom": 3.93, "interaction_energy_kcal_per_mol": -3.2}
{"distance_angstrom": 4.13, "interaction_energy_kcal_per_mol": -2.8}
{"distance_angstrom": 4.43, "interaction_energy_kcal_per_mol": -2.2}
{"distance_angstrom": 4.73, "interaction_energy_kcal_per_mol": -1.6}
{"distance_angstrom": 5.23, "interaction_energy_kcal_per_mol": -1.0}
{"distance_angstrom": 5.73, "interaction_energy_kcal_per_mol": -0.6}
{"distance_angstrom": 6.73, "interaction_energy_kcal_per_mol": -0.2}
{"distance_angstrom": 7.73, "interaction_energy_kcal_per_mol": -0.1}
{"distance_angstrom": 9.73, "interaction_energy_kcal_per_mol": 0.0}

## O=CCCC=O and CN, C···N

{"distance_angstrom": 2.53, "interaction_energy_kcal_per_mol": -3.8}
{"distance_angstrom": 2.73, "interaction_energy_kcal_per_mol": -5.5}
{"distance_angstrom": 2.93, "interaction_energy_kcal_per_mol": -5.9}
{"distance_angstrom": 3.13, "interaction_energy_kcal_per_mol": -5.7}
{"distance_angstrom": 3.33, "interaction_energy_kcal_per_mol": -5.1}
{"distance_angstrom": 3.63, "interaction_energy_kcal_per_mol": -4.1}
{"distance_angstrom": 3.93, "interaction_energy_kcal_per_mol": -3.1}
{"distance_angstrom": 4.43, "interaction_energy_kcal_per_mol": -2.0}
{"distance_angstrom": 4.93, "interaction_energy_kcal_per_mol": -1.2}
{"distance_angstrom": 5.93, "interaction_energy_kcal_per_mol": -0.5}
{"distance_angstrom": 6.93, "interaction_energy_kcal_per_mol": -0.2}
{"distance_angstrom": 8.93, "interaction_energy_kcal_per_mol": 0.0}